Computed enthalpies of isomers (isolated molecules, 298.15 K):

C8H12O2 (±0.2 kcal/mol):

isomer,enthalpy above the lowest of these (kcal/mol)
C/C(=C/C1CC1)CC(=O)O,0.1
C/C(=C\C1CC1)CC(=O)O,0.0

C15H27NO3S3 (±0.3 kcal/mol):

isomer,enthalpy above the lowest of these (kcal/mol)
CS(=O)(=O)[C@@H]1C[C@@H](S)C[C@@H]2C[C@H](O)[C@@H](S[C@H]3CCCN3)C[C@@H]21,5.1
CS(=O)(=O)[C@@H]1C[C@@H](S)C[C@@H]2C[C@@H](O)[C@@H](S[C@@H]3CCCN3)C[C@H]21,1.5
CS(=O)(=O)[C@@H]1C[C@@H](S)C[C@@H]2C[C@H](O)[C@H](S[C@@H]3CCCN3)C[C@@H]21,0.6
CS(=O)(=O)[C@@H]1C[C@@H](S)C[C@@H]2C[C@@H](O)[C@H](S[C@@H]3CCCN3)C[C@@H]21,0.0

C9H15F (±0.2 kcal/mol):

isomer,enthalpy above the lowest of these (kcal/mol)
FC[C@@H]1CC[C@@H]1C1CCC1,1.4
FC[C@@H]1CC[C@H]1C1CCC1,0.0

C9H5F2N (±0.5 kcal/mol):

isomer,enthalpy above the lowest of these (kcal/mol)
Fc1ccc2cncc(F)c2c1,8.9
Fc1ccc2ccc(F)nc2c1,0.0

C8H11NO2 (±0.2 kcal/mol):

isomer,enthalpy above the lowest of these (kcal/mol)
CO[C@H]1C=C[C@H](C(N)=O)C=C1,0.5
CO[C@H]1C=C[C@@H](C(N)=O)C=C1,0.0

C15H24BrF2NO2S (±0.3 kcal/mol):

isomer,enthalpy above the lowest of these (kcal/mol)
C=C(C(F)F)[C@@]1(C)NC[C@H](Br)[C@@H](OC)S[C@@H]2[C@H](OC)[C@]21CC,9.8
C=C(C(F)F)[C@@]1(C)NC[C@@H](Br)[C@H](OC)S[C@@H]2[C@@H](OC)[C@]21CC,7.1
C=C(C(F)F)[C@@]1(C)NC[C@@H](Br)[C@@H](OC)S[C@@H]2[C@H](OC)[C@]21CC,5.5
C=C(C(F)F)[C@@]1(C)NC[C@H](Br)[C@@H](OC)S[C@@H]2[C@@H](OC)[C@@]21CC,0.0

C17H28N2O3 (±0.3 kcal/mol):

isomer,enthalpy above the lowest of these (kcal/mol)
CCC(C)(C)[C@@]1(C(=O)O)CC[C@@H](CCCc2ccno2)CN1,1.1
CCC(C)(C)[C@@]1(C(=O)O)CC[C@H](CCCc2ccno2)CN1,0.0

C9H11FN2O (±0.2 kcal/mol):

isomer,enthalpy above the lowest of these (kcal/mol)
C#C[C@@]1(NN)C[C@@H](F)C[C@H]1C#CO,1.5
C#C[C@@]1(NN)C[C@H](F)C[C@H]1C#CO,1.1
C#C[C@@]1(NN)C[C@H](F)C[C@@H]1C#CO,1.0
C#C[C@@]1(NN)C[C@@H](F)C[C@@H]1C#CO,0.0